Isomers (calculated, isolated molecules, 298.15 K, ±0.9 kJ/mol)

C8H15NO3S

isomer,ΔH relative to the lowest isomer listed (kJ/mol)
CN(C)CC(=O)/C=C/CS(C)(=O)=O,1.3
CN(C)CC(=O)/C=C\CS(C)(=O)=O,0.0

C5H6O3

isomer,ΔH relative to the lowest isomer listed (kJ/mol)
O=C/C=C/[C@H](O)C=O,0.0
O=C/C=C\[C@H](O)C=O,3.2

C21H28N2O

isomer,ΔH relative to the lowest isomer listed (kJ/mol)
C[C@]1(CCc2ccnnc2)CCCCC[C@@H](Oc2ccccc2)C1,20.5
C[C@]1(CCc2ccnnc2)CCCCC[C@H](Oc2ccccc2)C1,0.0

C8H18N2S

isomer,ΔH relative to the lowest isomer listed (kJ/mol)
CC[C@H]1CNC[C@H](N)CSC1,0.0
CC[C@H]1CNC[C@@H](N)CSC1,7.5